## Calculated enthalpies of homolysis (isolated molecules, 298.15 K, machine-learned potential, ±2 kJ/mol)

### C1CC(C2CC2)=NN1

bond: radicals formed | enthalpy of homolysis (kJ/mol)
C-C: [C]1=NNCC1 + [CH]1CC1 | 476
C-H: [CH]1CC1C1=NNCC1 + hydrogen atom, [H] | 459
C-H: C1CC([C]2CC2)=NN1 + hydrogen atom, [H] | 394
C-H: [CH]1CC(C2CC2)=NN1 + hydrogen atom, [H] | 376
N-H: C1CC(C2CC2)=N[N]1 + hydrogen atom, [H] | 351
C-H: [CH]1CNN=C1C1CC1 + hydrogen atom, [H] | 339

### C#Cc1nc(CC)co1

C-C: [C]#C + CCc1co[c]n1 | 599
C-H: [C]#Cc1nc(CC)co1 + hydrogen atom, [H] | 547
C-H: C#Cc1nc(CC)[c]o1 + hydrogen atom, [H] | 507
C-C: C#Cc1n[c]co1 + ethyl radical, [CH2]C | 464
C-H: C#Cc1nc(C[CH2])co1 + hydrogen atom, [H] | 427
C-H: C#Cc1nc([CH]C)co1 + hydrogen atom, [H] | 371
C-C: C#Cc1nc([CH2])co1 + methyl radical, [CH3] | 333